**Electron affinities of radicals, calculated (isolated molecules, 298.15 K, from a machine-learned potential, ±0.02 eV)**

radical: anion, electron affinity (eV)
C[C]1CCOC1=O: C[C-]1CCOC1=O, 1.524
CC(C)(C)[C]1CCOC1=O: CC(C)(C)[C-]1CCOC1=O, 1.678
CC1[CH]C(=O)OC1: CC1[CH-]C(=O)OC1, 1.795
C[C]1C(=O)OCC1c1ccc([N+](=O)[O-])cc1: C[C-]1C(=O)OCC1c1ccc([N+](=O)[O-])cc1, 2.200
CC(C)[C]1C(=O)OCC1F: CC(C)[C-]1C(=O)OCC1F, 2.369
[CH2]C(=O)OC1COC(=O)C1OC(F)(F)F: [CH2-]C(=O)OC1COC(=O)C1OC(F)(F)F, 2.559
CC(C)C1COC(=O)[C]1C(F)F: CC(C)C1COC(=O)[C-]1C(F)F, 2.591
CC(=O)OC1COC(=O)[C]1OC(F)(F)F: CC(=O)OC1COC(=O)[C-]1OC(F)(F)F, 2.828